**Computed bonds broken and formed (isolated molecules, 298.15 K, bond dissociation enthalpies in kcal/mol, machine-learned potential, ±0.5 kcal/mol)**

O=CC=CC=O + chlorine, ClCl -> O=CCl + O=CC=CCl
Broken: C-C in O=CC=CC=O 95.8, Cl-Cl in chlorine, ClCl 57.8
Formed: C-Cl in O=CCl 82.9, C-Cl in O=CC=CCl 95.1
ΔH = 153.6 - 178.0 = -24.4 kcal/mol

BrCC=CC1CCC1 + water, O -> OCBr + vinylcyclobutane, C=CC1CCC1
Broken: C-C in BrCC=CC1CCC1 101.5, O-H in water, O 118.6
Formed: C-O in OCBr 95.0, C-H in vinylcyclobutane, C=CC1CCC1 111.1
ΔH = 220.1 - 206.1 = 14.0 kcal/mol

BrCC=COc1ccccc1 + chlorine, ClCl -> ClCBr + ClC=COc1ccccc1
Broken: C-C in BrCC=COc1ccccc1 104.1, Cl-Cl in chlorine, ClCl 57.8
Formed: C-Cl in ClCBr 79.5, C-Cl in ClC=COc1ccccc1 96.0
ΔH = 161.9 - 175.5 = -13.6 kcal/mol

BrCC=Cc1ccccc1 + chloromethane, CCl -> methane, C + Clc1ccc(C=CCBr)cc1
Broken: H-C in BrCC=Cc1ccccc1 113.1, C-Cl in chloromethane, CCl 83.6
Formed: H-C in methane, C 104.7, C-Cl in Clc1ccc(C=CCBr)cc1 97.2
ΔH = 196.7 - 201.9 = -5.2 kcal/mol